## Length of the C:C bond by substituent (computed, gas phase)

| substituent | molecule | length of the C:C bond (Å) |
| --- | --- | --- |
| H | CSc1ncco1 | 1.346 |
| trifluoromethyl | CSc1nc(C(F)(F)F)co1 | 1.346 |
| bromo | CSc1nc(Br)co1 | 1.347 |
| chloro | CSc1nc(Cl)co1 | 1.348 |
| aminomethyl | CSc1nc(CN)co1 | 1.348 |
| ethyl | CCc1coc(SC)n1 | 1.348 |
| isopropyl | CSc1nc(C(C)C)co1 | 1.348 |
| carbamoyl | CSc1nc(C(N)=O)co1 | 1.348 |
| carboxy | CSc1nc(C(=O)O)co1 | 1.348 |
| cyclopropyl | CSc1nc(C2CC2)co1 | 1.349 |
| mercapto | CSc1nc(S)co1 | 1.350 |
| methylthio | CSc1coc(SC)n1 | 1.350 |
| acetoxy | CSc1nc(OC(C)=O)co1 | 1.352 |
| cyano | CSc1nc(C#N)co1 | 1.352 |
| amino | CSc1nc(N)co1 | 1.352 |
| ethynyl | C#Cc1coc(SC)n1 | 1.353 |
| vinyl | C=Cc1coc(SC)n1 | 1.353 |
| phenyl | CSc1nc(-c2ccccc2)co1 | 1.354 |
| methoxy | COc1coc(SC)n1 | 1.355 |
| dimethylamino | CSc1nc(N(C)C)co1 | 1.357 |